# Electron affinities of radicals, calculated (gas phase, 298.15 K, from a machine-learned potential, ±0.02 eV)

| radical | anion | electron affinity (eV) |
| --- | --- | --- |
| N=C(C[S])OCB(O)O | N=C(C[S-])OCB(O)O | 2.893 |
| N=C(CS)OCB([O])O | N=C(CS)OCB([O-])O | 3.490 |